## Bond lengths and angles (calculated, gas phase, atoms numbered as in the SMILES, hydrogens last)

### C[C@@H]1NCNC[C@@H]1C#N

bond	length (Å)
C1-C2	1.514
C2-N3	1.454
N3-C4	1.451
C4-N5	1.450
N5-C6	1.450
C6-C7	1.531
C7-C8	1.467
C8#N9	1.156
C7-C2	1.537
C1-H10	1.090
C1-H11	1.090
C1-H12	1.089
C2-H13	1.103
N3-H14	1.011
C4-H15	1.109
C4-H16	1.088
N5-H17	1.010
C6-H18	1.088
C6-H19	1.101
C7-H20	1.092

angle	value (degrees)
C1-C2-N3	110.1
C1-C2-C7	112.8
N3-C2-C7	107.9
C2-N3-C4	112.0
N3-C4-N5	108.1
C4-N5-C6	110.9
N5-C6-C7	108.7
C6-C7-C8	111.1
C6-C7-C2	109.4
C8-C7-C2	111.5
C7-C8-N9	177.1

### C[C@@H]1NCNC[C@H]1C#N

bond	length (Å)
C1-C2	1.514
C2-N3	1.455
N3-C4	1.454
C4-N5	1.454
N5-C6	1.450
C6-C7	1.542
C7-C8	1.461
C8#N9	1.157
C7-C2	1.546
C1-H10	1.092
C1-H11	1.089
C1-H12	1.088
C2-H13	1.095
N3-H14	1.014
C4-H15	1.092
C4-H16	1.087
N5-H17	1.013
C6-H18	1.088
C6-H19	1.093
C7-H20	1.095

angle	value (degrees)
C1-C2-N3	110.0
C1-C2-C7	112.0
N3-C2-C7	111.1
C2-N3-C4	112.7
N3-C4-N5	116.3
C4-N5-C6	111.1
N5-C6-C7	112.5
C6-C7-C8	110.2
C6-C7-C2	110.1
C8-C7-C2	111.2
C7-C8-N9	178.2

### N#Cc1cc(S)nc(Cc2ccccc2)n1

bond	length (Å)
N1#C2	1.157
C2-C3	1.444
C3:C4	1.382
C4:C5	1.398
C5-S6	1.748
C5:N7	1.329
N7:C8	1.341
C8-C9	1.501
C9-C10	1.511
C10:C11	1.394
C11:C12	1.390
C12:C13	1.391
C13:C14	1.390
C14:C15	1.391
C8:N16	1.332
N16:C3	1.339
C15:C10	1.393
C4-H17	1.079
S6-H18	1.338
C9-H19	1.088
C9-H20	1.088
C11-H21	1.082
C12-H22	1.081
C13-H23	1.081
C14-H24	1.081
C15-H25	1.082

angle	value (degrees)
N1-C2-C3	178.0
C2-C3-C4	119.6
C2-C3-N16	116.7
C4-C3-N16	123.7
C3-C4-C5	115.6
C4-C5-S6	119.2
C4-C5-N7	122.1
S6-C5-N7	118.7
C5-N7-C8	117.0
N7-C8-C9	116.7
N7-C8-N16	126.1
C9-C8-N16	117.1
C8-C9-C10	109.8
C9-C10-C11	120.2

### NC[C@@H](O)CO

bond	length (Å)
N1-C2	1.469
C2-C3	1.522
C3-O4	1.420
C3-C5	1.524
C5-O6	1.417
N1-H7	1.010
N1-H8	1.013
C2-H9	1.094
C2-H10	1.091
C3-H11	1.093
O4-H12	0.964
C5-H13	1.089
C5-H14	1.094
O6-H15	0.970

angle	value (degrees)
N1-C2-C3	110.1
C2-C3-O4	109.8
C2-C3-C5	112.7
O4-C3-C5	109.6
C3-C5-O6	110.9

### Oc1cccnc1Oc1ccccc1

bond	length (Å)
O1-C2	1.355
C2:C3	1.377
C3:C4	1.397
C4:C5	1.381
C5:N6	1.345
N6:C7	1.307
C7-O8	1.368
O8-C9	1.390
C9:C10	1.387
C10:C11	1.388
C11:C12	1.392
C12:C13	1.389
C13:C14	1.392
C7:C2	1.404
C14:C9	1.384
O1-H15	0.963
C3-H16	1.080
C4-H17	1.079
C5-H18	1.081
C10-H19	1.080
C11-H20	1.081
C12-H21	1.080
C13-H22	1.081
C14-H23	1.080

angle	value (degrees)
O1-C2-C3	121.3
O1-C2-C7	121.1
C3-C2-C7	117.6
C2-C3-C4	118.5
C3-C4-C5	119.0
C4-C5-N6	122.9
C5-N6-C7	117.3
N6-C7-O8	121.3
N6-C7-C2	124.7
O8-C7-C2	114.0
C7-O8-C9	118.6
O8-C9-C10	120.7
O8-C9-C14	117.6
C10-C9-C14	121.6

### CP(C)/C=C/c1ccc(C(F)(F)F)cc1

bond	length (Å)
C1-P2	1.840
P2-C3	1.839
P2-C4	1.813
C4=C5	1.341
C5-C6	1.469
C6:C7	1.399
C7:C8	1.385
C8:C9	1.392
C9-C10	1.499
C10-F11	1.338
C10-F12	1.337
C10-F13	1.342
C9:C14	1.389
C14:C15	1.388
C15:C6	1.397
C1-H16	1.091
C1-H17	1.088
C1-H18	1.090
C3-H19	1.091
C3-H20	1.090
C3-H21	1.089
C4-H22	1.089
C5-H23	1.086
C7-H24	1.080
C8-H25	1.080
C14-H26	1.080
C15-H27	1.082

angle	value (degrees)
C1-P2-C3	98.3
C1-P2-C4	98.7
C3-P2-C4	99.0
P2-C4-C5	121.8
C4-C5-C6	126.7
C5-C6-C7	122.9
C5-C6-C15	118.7
C7-C6-C15	118.4
C6-C7-C8	120.8
C7-C8-C9	119.9
C8-C9-C10	120.1
C8-C9-C14	120.2
C10-C9-C14	119.6
C9-C10-F11	111.9